Vibrations (computed, isolated molecules, harmonic):

**C#CC[C@H](O)CC(C)C, C8H14O**

Vibrational wavenumbers, cm⁻¹: 55, 67, 96, 127, 188, 236, 254, 288, 340, 340, 383, 406, 418, 442, 482, 600, 644, 660, 828, 860, 878, 932, 946, 974, 989, 1018, 1057, 1114, 1139, 1181, 1206, 1232, 1260, 1287, 1319, 1335, 1378, 1384, 1402, 1408, 1421, 1454, 1469, 1478, 1495, 1501, 1511, 1520, 2172, 3010, 3013, 3023, 3026, 3048, 3051, 3066, 3095, 3099, 3102, 3109, 3118, 3463, 3801
Zero-point energy: 5.530 eV
Entropy at 298.15 K (vibrations below 60 cm^-1 counted as 60): 427.0 J/(mol K)
Rotational constants (GHz): 4.093, 0.705, 0.674

**CC(C)[C@H]1[C@@H](S)NCC[C@H]1O[C@H]1CC[C@@H](C)C1, C14H27NOS**

Vibrational wavenumbers, cm⁻¹: 14, 35, 44, 73, 91, 118, 118, 152, 175, 195, 226, 243, 261, 270, 286, 296, 330, 337, 357, 385, 398, 414, 439, 453, 470, 482, 536, 586, 604, 622, 634, 740, 767, 796, 836, 853, 869, 885, 903, 908, 911, 928, 945, 948, 977, 984, 989, 1001, 1019, 1028, 1037, 1053, 1066, 1093, 1122, 1142, 1147, 1155, 1164, 1170, 1182, 1202, 1216, 1231, 1235, 1249, 1252, 1279, 1286, 1291, 1317, 1333, 1340, 1343, 1358, 1361, 1365, 1371, 1374, 1377, 1384, 1394, 1404, 1412, 1412, 1419, 1421, 1480, 1490, 1491, 1493, 1496, 1496, 1504, 1507, 1508, 1508, 1514, 1527, 2713, 2965, 2993, 3017, 3022, 3024, 3024, 3030, 3032, 3042, 3045, 3048, 3057, 3069, 3076, 3079, 3093, 3094, 3096, 3099, 3102, 3102, 3109, 3113, 3120, 3123, 3490
Zero-point energy: 10.829 eV
Entropy at 298.15 K (vibrations below 60 cm^-1 counted as 60): 570.7 J/(mol K)
Rotational constants (GHz): 0.636, 0.263, 0.234

**Clc1csc(Cl)n1, C3HCl2NS**

Vibrational wavenumbers, cm⁻¹: 170, 197, 246, 338, 413, 486, 523, 651, 691, 741, 859, 913, 1078, 1124, 1293, 1457, 1518, 3273
Zero-point energy: 0.990 eV
Entropy at 298.15 K (vibrations below 60 cm^-1 counted as 60): 341.4 J/(mol K)
Rotational constants (GHz): 3.286, 0.915, 0.716

**CCN1[C@H](C(=O)O)C[C@H](F)[C@]1(NC(=O)c1ccno1)C(F)(F)F, C12H13F4N3O4**

Vibrational wavenumbers, cm⁻¹: 26, 34, 49, 51, 71, 72, 76, 100, 121, 150, 151, 171, 179, 197, 235, 249, 259, 280, 300, 318, 318, 336, 346, 391, 435, 456, 468, 490, 522, 551, 566, 612, 617, 619, 636, 640, 650, 719, 761, 776, 790, 814, 836, 840, 880, 919, 927, 936, 937, 952, 991, 1010, 1036, 1051, 1076, 1102, 1114, 1127, 1132, 1148, 1183, 1200, 1211, 1220, 1239, 1254, 1258, 1273, 1292, 1296, 1329, 1340, 1365, 1367, 1381, 1394, 1396, 1410, 1412, 1429, 1499, 1500, 1500, 1512, 1524, 1563, 1652, 1739, 1811, 2998, 3041, 3049, 3085, 3112, 3128, 3133, 3141, 3155, 3258, 3296, 3609, 3770
Zero-point energy: 7.187 eV
Entropy at 298.15 K (vibrations below 60 cm^-1 counted as 60): 634.8 J/(mol K)
Rotational constants (GHz): 0.409, 0.185, 0.162

**CCN1[C@H](C(=O)O)C[C@H](F)[C@@]1(NC(=O)c1ccno1)C(F)(F)F, C12H13F4N3O4**

Vibrational wavenumbers, cm⁻¹: 27, 42, 51, 62, 73, 85, 95, 105, 110, 119, 148, 171, 192, 196, 221, 234, 256, 293, 308, 310, 329, 334, 349, 372, 421, 477, 490, 524, 547, 556, 585, 614, 631, 636, 657, 688, 732, 756, 771, 793, 807, 837, 842, 860, 867, 914, 921, 927, 937, 956, 975, 1020, 1027, 1035, 1039, 1077, 1100, 1113, 1136, 1149, 1187, 1211, 1224, 1238, 1250, 1252, 1271, 1278, 1302, 1316, 1323, 1344, 1351, 1366, 1371, 1376, 1397, 1407, 1424, 1436, 1488, 1497, 1502, 1506, 1517, 1581, 1652, 1751, 1819, 3031, 3048, 3066, 3097, 3103, 3113, 3124, 3137, 3152, 3260, 3296, 3478, 3594
Zero-point energy: 7.193 eV
Entropy at 298.15 K (vibrations below 60 cm^-1 counted as 60): 630.8 J/(mol K)
Rotational constants (GHz): 0.379, 0.210, 0.172